**Bond dissociation enthalpies, calculated (isolated molecules, 298.15 K, ±0.02 eV)**

**SC=CC1CO1**

bond	radicals formed	bond dissociation enthalpy (eV)
C-S	sulfanyl radical, [SH] + [CH]=CC1CO1	3.787
C-C	[CH]=CS + [CH]1CO1	4.666
S-H	[S]C=CC1CO1 + hydrogen atom, [H]	3.462
C-H	S[C]=CC1CO1 + hydrogen atom, [H]	4.543
C-H	SC=[C]C1CO1 + hydrogen atom, [H]	4.694
C-H	SC=C[C]1CO1 + hydrogen atom, [H]	3.921
C-H	SC=CC1[CH]O1 + hydrogen atom, [H]	4.470

**O=[N+]([O-])c1cc2cccc(C3CC3)c2[nH]1**

bond	radicals formed	bond dissociation enthalpy (eV)
C-C	O=[N+]([O-])c1cc2ccc[c]c2[nH]1 + [CH]1CC1	4.989
C-H	O=[N+]([O-])c1[c]c2cccc(C3CC3)c2[nH]1 + hydrogen atom, [H]	5.281
C-H	O=[N+]([O-])c1cc2[c]ccc(C3CC3)c2[nH]1 + hydrogen atom, [H]	4.939
C-H	O=[N+]([O-])c1cc2c[c]cc(C3CC3)c2[nH]1 + hydrogen atom, [H]	4.908
C-H	O=[N+]([O-])c1cc2cc[c]c(C3CC3)c2[nH]1 + hydrogen atom, [H]	4.918
C-H	O=[N+]([O-])c1cc2cccc([C]3CC3)c2[nH]1 + hydrogen atom, [H]	4.162
C-H	O=[N+]([O-])c1cc2cccc(C3[CH]C3)c2[nH]1 + hydrogen atom, [H]	4.735
N-H	O=[N+]([O-])C1=Cc2cccc(C3CC3)c2[N]1 + hydrogen atom, [H]	4.034
C-N	O=[N+][O-] + [c]1cc2cccc(C3CC3)c2[nH]1	3.459

**CC(C)(C)c1nccc(C=O)n1**

bond	radicals formed	bond dissociation enthalpy (eV)
C-C	methyl radical, [CH3] + C[C](C)c1nccc(C=O)n1	3.267
C-C	tert-butyl radical, C[C](C)C + O=Cc1ccn[c]n1	4.324
C-C	CC(C)(C)c1n[c]ccn1 + formyl radical, [CH]=O	3.965
C-H	[CH2]C(C)(C)c1nccc(C=O)n1 + hydrogen atom, [H]	4.450
C-H	CC(C)(C)c1n[c]cc(C=O)n1 + hydrogen atom, [H]	4.613
C-H	CC(C)(C)c1nc[c]c(C=O)n1 + hydrogen atom, [H]	5.050
C-H	CC(C)(C)c1nccc([C]=O)n1 + hydrogen atom, [H]	4.064

**C=CCC(C)(O)OC**

bond	radicals formed	bond dissociation enthalpy (eV)
C-C	vinyl radical, [CH]=C + [CH2]C(C)(O)OC	4.477
C-C	allyl radical, [CH2]C=C + CO[C](C)O	3.229
C-C	C=CC[C](O)OC + methyl radical, [CH3]	3.904
C-O	C=CC[C](C)OC + hydroxyl radical, [OH]	4.401
C-O	C=CC[C](C)O + methoxy radical, C[O]	3.886
C-O	C=CCC(C)([O])O + methyl radical, [CH3]	3.648
C-H	[CH]=CCC(C)(O)OC + hydrogen atom, [H]	4.820
C-H	C=[C]CC(C)(O)OC + hydrogen atom, [H]	4.719
C-H	C=C[CH]C(C)(O)OC + hydrogen atom, [H]	3.823
C-H	[CH2]C(O)(CC=C)OC + hydrogen atom, [H]	4.467
O-H	C=CCC(C)([O])OC + hydrogen atom, [H]	4.659
C-H	[CH2]OC(C)(O)CC=C + hydrogen atom, [H]	4.170

**CC(=O)NN1CCN=N1**

bond	radicals formed	bond dissociation enthalpy (eV)
C-C	methyl radical, [CH3] + O=[C]NN1CCN=N1	3.838
C-N	acetyl radical, C[C]=O + [NH]N1CCN=N1	3.211
N-N	CC([NH])=O + C1CN=N[N]1	2.903
C-H	[CH2]C(=O)NN1CCN=N1 + hydrogen atom, [H]	4.278
N-H	CC(=O)[N]N1CCN=N1 + hydrogen atom, [H]	3.711
C-H	CC(=O)NN1[CH]CN=N1 + hydrogen atom, [H]	4.071
C-H	CC(=O)NN1C[CH]N=N1 + hydrogen atom, [H]	3.641

**N=CCC(N)=O**

bond	radicals formed	bond dissociation enthalpy (eV)
C-C	[CH]=N + [CH2]C(N)=O	3.778
C-C	[CH2]C=N + N[C]=O	3.388
C-N	N=CC[C]=O + amino radical, [NH2]	4.375
N-H	[N]=CCC(N)=O + hydrogen atom, [H]	3.992
C-H	N=[C]CC(N)=O + hydrogen atom, [H]	4.157
C-H	N=C[CH]C(N)=O + hydrogen atom, [H]	3.767
N-H	[NH]C(=O)CC=N + hydrogen atom, [H]	4.943

**N#CCc1ncccc1C1CC1**

bond	radicals formed	bond dissociation enthalpy (eV)
C-C	[C]#N + [CH2]c1ncccc1C1CC1	4.746
C-C	[CH2]C#N + [c]1ncccc1C1CC1	3.926
C-C	N#CCc1[c]cccn1 + [CH]1CC1	4.921
C-H	N#C[CH]c1ncccc1C1CC1 + hydrogen atom, [H]	3.724
C-H	N#CCc1n[c]ccc1C1CC1 + hydrogen atom, [H]	4.692
C-H	N#CCc1nc[c]cc1C1CC1 + hydrogen atom, [H]	4.920
C-H	N#CCc1ncc[c]c1C1CC1 + hydrogen atom, [H]	4.876
C-H	N#CCc1ncccc1[C]1CC1 + hydrogen atom, [H]	4.207
C-H	N#CCc1ncccc1C1[CH]C1 + hydrogen atom, [H]	4.722

**C1COSC2CCCC2C1**

bond	radicals formed	bond dissociation enthalpy (eV)
C-H	[CH]1COSC2CCCC2C1 + hydrogen atom, [H]	4.245
C-H	[CH]1CCC2CCCC2SO1 + hydrogen atom, [H]	4.226
C-H	C1COS[C]2CCCC2C1 + hydrogen atom, [H]	3.852
C-H	[CH]1CCC2CCCOSC12 + hydrogen atom, [H]	4.158
C-H	[CH]1CC2CCCOSC2C1 + hydrogen atom, [H]	4.275
C-H	[CH]1CCC2SOCCCC12 + hydrogen atom, [H]	4.267
C-H	C1COSC2CCC[C]2C1 + hydrogen atom, [H]	4.047
C-H	[CH]1CCOSC2CCCC12 + hydrogen atom, [H]	4.219